## Calculated proton affinities of CS(=O)(=O)CS(=O)(=O)NCBr (isolated molecules, 298.15 K, from a machine-learned potential, ±0.5 kcal/mol)

ion formed	atom	proton affinity (kcal/mol)
CS(=O)(=[OH+])CS(=O)(=O)NCBr	O	189.4
CS(=O)(=O)CS(=O)(=[OH+])NCBr	O	187.4